## Bond strengths of CON1CC(C(C)=O)CC1=O (calculated, isolated molecules, 298.15 K, ±0.5 kcal/mol)

bond: radicals formed | bond dissociation enthalpy (kcal/mol)
- C-O: [CH3] (methyl radical) + CC(=O)C1CC(=O)N([O])C1 | 57.7
- N-O: C[O] (methoxy radical) + CC(=O)C1C[N]C(=O)C1 | 59.5
- C-C: CON1C[CH]CC1=O + C[C]=O (acetyl radical) | 81.2
- C-C: CON1CC([C]=O)CC1=O + [CH3] (methyl radical) | 85.2
- C-H: [CH2]ON1CC(C(C)=O)CC1=O + [H] (hydrogen atom) | 98.9
- C-H: CON1[CH]C(C(C)=O)CC1=O + [H] (hydrogen atom) | 93.0
- C-H: CON1C[C](C(C)=O)CC1=O + [H] (hydrogen atom) | 88.9
- C-H: [CH2]C(=O)C1CC(=O)N(OC)C1 + [H] (hydrogen atom) | 96.2
- C-H: CON1CC(C(C)=O)[CH]C1=O + [H] (hydrogen atom) | 94.9